Calculated conformers (gas phase, atoms numbered as in the SMILES, hydrogens last, machine-learned potential, ±0.1 kcal/mol):

COC[C@H]1CC[C@H](P(C)C)[C@@](C(N)=O)(P(C)C)[C@@H]1F:

| conformer | shape | energy above the lowest (kcal/mol) |
| --- | --- | --- |
| 1 | C1-O2-C3-C4 179°; O2-C3-C4-C5 59°; C6-C7-P8-C9 -20°; C7-C11-C12-N13 -160°; C11-C12-N13-H37 179°; C3 on C4 equatorial; P8 on C7 equatorial; C12 on C11 axial; P15 on C11 equatorial; F19 on C18 equatorial | 0.00 |
| 2 | C1-O2-C3-C4 -176°; O2-C3-C4-C5 -62°; C6-C7-P8-C9 -20°; C7-C11-C12-N13 -164°; C11-C12-N13-H37 4°; C3 on C4 equatorial; P8 on C7 equatorial; C12 on C11 axial; P15 on C11 equatorial; F19 on C18 equatorial | 1.36 |
| 3 | C1-O2-C3-C4 -176°; O2-C3-C4-C5 -61°; C6-C7-P8-C9 36°; C7-C11-C12-N13 59°; C11-C12-N13-H37 -178°; C3 on C4 equatorial; P8 on C7 equatorial; C12 on C11 axial; P15 on C11 equatorial; F19 on C18 equatorial | 1.85 |

C#CC/C=N\CCC=C:

| conformer | shape | energy above the lowest (kcal/mol) |
| --- | --- | --- |
| 1 | C2-C3-C4-N5 -178°; C4-N5-C6-C7 114°; N5-C6-C7-C8 173°; C6-C7-C8-C9 118° | 0.00 |
| 2 | C2-C3-C4-N5 -98°; C4-N5-C6-C7 -109°; N5-C6-C7-C8 66°; C6-C7-C8-C9 114° | 0.10 |
| 3 | C2-C3-C4-N5 71°; C4-N5-C6-C7 -113°; N5-C6-C7-C8 -175°; C6-C7-C8-C9 -116° | 0.14 |
| 4 | C2-C3-C4-N5 -120°; C4-N5-C6-C7 86°; N5-C6-C7-C8 175°; C6-C7-C8-C9 118° | 0.29 |

CS(=O)(=O)[C@H]1CCCC[C@H](CCN)N1:

| conformer | shape | energy above the lowest (kcal/mol) |
| --- | --- | --- |
| 1 | C1-S2-C5-C6 175°; C9-C10-C11-C12 -51°; C10-C11-C12-N13 -57°; C11-C12-N13-H32 -62°; hydrogen bond N14-H···N13 2.29 Å | 0.00 |
| 2 | C1-S2-C5-C6 -63°; C9-C10-C11-C12 -57°; C10-C11-C12-N13 -67°; C11-C12-N13-H32 174°; hydrogen bond N14-H···N13 2.08 Å | 1.28 |
| 3 | C1-S2-C5-C6 -62°; C9-C10-C11-C12 -178°; C10-C11-C12-N13 -54°; C11-C12-N13-H32 -56° | 2.03 |
| 4 | C1-S2-C5-C6 -62°; C9-C10-C11-C12 64°; C10-C11-C12-N13 59°; C11-C12-N13-H32 -75° | 3.07 |
| 5 | C1-S2-C5-C6 -62°; C9-C10-C11-C12 70°; C10-C11-C12-N13 63°; C11-C12-N13-H32 -64° | 3.11 |

OC[C@H]1C=CCC[C@H]1c1ccc(Cl)cc1:

| conformer | shape | energy above the lowest (kcal/mol) |
| --- | --- | --- |
| 1 | H16-O1-C2-C3 66°; O1-C2-C3-C4 153°; C7-C8-C9-C10 -155° | 0.00 |
| 2 | H16-O1-C2-C3 79°; O1-C2-C3-C4 180°; C7-C8-C9-C10 -103° | 0.32 |
| 3 | H16-O1-C2-C3 -68°; O1-C2-C3-C4 54°; C7-C8-C9-C10 -160° | 1.01 |
| 4 | H16-O1-C2-C3 177°; O1-C2-C3-C4 57°; C7-C8-C9-C10 23° | 1.22 |
| 5 | H16-O1-C2-C3 65°; O1-C2-C3-C4 62°; C7-C8-C9-C10 -97° | 1.47 |